## Computed effects of one substituent (isolated molecules, 298.15 K, from a machine-learned potential, ±0.03 eV)

### Bond dissociation enthalpy

| substituent | molecule | product | bond dissociation enthalpy (eV) |
| --- | --- | --- | --- |
| cyclopropyl | N#Cc1ccc(C2CC2)o1 | N#Cc1[c]cc(C2CC2)o1 + [H] | 5.199 |
| propargyl | C#CCc1ccc(C#N)o1 | C#CCc1c[c]c(C#N)o1 + [H] | 5.218 |
| amino | N#Cc1ccc(N)o1 | N#Cc1[c]cc(N)o1 + [H] | 5.226 |
| methoxy | COc1ccc(C#N)o1 | COc1c[c]c(C#N)o1 + [H] | 5.229 |
| tert-butyl | CC(C)(C)c1ccc(C#N)o1 | CC(C)(C)c1c[c]c(C#N)o1 + [H] | 5.234 |
| aminomethyl | N#Cc1ccc(CN)o1 | N#Cc1[c]cc(CN)o1 + [H] | 5.236 |
| phosphonooxy | N#Cc1ccc(OP(=O)(O)O)o1 | N#Cc1[c]cc(OP(=O)(O)O)o1 + [H] | 5.245 |
| vinyl | C=Cc1ccc(C#N)o1 | C=Cc1c[c]c(C#N)o1 + [H] | 5.246 |
| 2-thienyl | N#Cc1ccc(-c2cccs2)o1 | N#Cc1[c]cc(-c2cccs2)o1 + [H] | 5.250 |
| chloro | N#Cc1ccc(Cl)o1 | N#Cc1[c]cc(Cl)o1 + [H] | 5.250 |
| H | N#Cc1ccco1 | N#Cc1[c]cco1 + [H] | 5.252 |
| fluoro | N#Cc1ccc(F)o1 | N#Cc1[c]cc(F)o1 + [H] | 5.253 |
| dimethoxyphosphoryl | COP(=O)(OC)c1ccc(C#N)o1 | COP(=O)(OC)c1c[c]c(C#N)o1 + [H] | 5.256 |
| carbamoyl | N#Cc1ccc(C(N)=O)o1 | N#Cc1[c]cc(C(N)=O)o1 + [H] | 5.259 |
| phosphono | N#Cc1ccc(P(=O)(O)O)o1 | N#Cc1[c]cc(P(=O)(O)O)o1 + [H] | 5.263 |
| trifluoromethyl | N#Cc1ccc(C(F)(F)F)o1 | N#Cc1[c]cc(C(F)(F)F)o1 + [H] | 5.278 |
| cyano | N#Cc1ccc(C#N)o1 | N#Cc1[c]cc(C#N)o1 + [H] | 5.283 |

### Esterification with methanol with CO

| substituent | molecule | product | reaction enthalpy (eV) |
| --- | --- | --- | --- |
| H | COCNCC(=O)O | COCNCC(=O)OC + O | -0.245 |
| methoxymethyl | COCNC(COC)C(=O)O | COCNC(COC)C(=O)OC + O | -0.221 |
| aminomethyl | COCNC(CN)C(=O)O | COCNC(CN)C(=O)OC + O | -0.209 |
| 2-furyl | COCNC(C(=O)O)c1ccco1 | COCNC(C(=O)OC)c1ccco1 + O | -0.191 |
| cyanomethyl | COCNC(CC#N)C(=O)O | COCNC(CC#N)C(=O)OC + O | -0.168 |
| 4-cyanophenyl | COCNC(C(=O)O)c1ccc(C#N)cc1 | COCNC(C(=O)OC)c1ccc(C#N)cc1 + O | -0.161 |